Calculated positions (nm), relaxed molecules. Atoms in the order of the SMILES, hydrogens last

# O=C(O)/C=C/C(=O)OCc1ccc(F)cc1

25
O=C(O)/C=C/C(=O)OCc1ccc(F)cc1
O 0.1226 -0.4450 0.2250
C 0.1329 -0.3458 0.2924
O 0.1991 -0.3428 0.4096
C 0.0758 -0.2131 0.2598
C 0.0008 -0.1977 0.1508
C -0.0568 -0.0650 0.1183
O -0.0379 0.0359 0.1816
O -0.1338 -0.0729 0.0089
C -0.1926 0.0519 -0.0350
C -0.0980 0.1286 -0.1223
C -0.0874 0.0969 -0.2577
C 0.0015 0.1647 -0.3401
C 0.0791 0.2647 -0.2843
F 0.1653 0.3308 -0.3631
C 0.0711 0.2992 -0.1507
C -0.0182 0.2300 -0.0696
H 0.2329 -0.4321 0.4242
H 0.0959 -0.1302 0.3261
H -0.0196 -0.2808 0.0847
H -0.2218 0.1096 0.0523
H -0.2809 0.0212 -0.0904
H -0.1493 0.0184 -0.2990
H 0.0109 0.1417 -0.4451
H 0.1338 0.3780 -0.1118
H -0.0251 0.2536 0.0356

Double bonds: O1=C2, C4=C5, C6=O7
Aromatic bonds: C10:C11, C10:C16, C11:C12, C12:C13, C13:C15, C15:C16

# C/N=C(/CCN)C(=O)OC

22
C/N=C(/CCN)C(=O)OC
C 0.0597 -0.2251 -0.1008
N 0.0817 -0.0819 -0.0907
C 0.0133 -0.0098 -0.0117
C 0.0345 0.1391 -0.0037
C 0.1483 0.1897 -0.0901
N 0.2765 0.1412 -0.0397
C -0.0921 -0.0650 0.0818
O -0.0763 -0.1581 0.1565
O -0.2061 0.0048 0.0722
C -0.3106 -0.0400 0.1595
H -0.0327 -0.2608 -0.0554
H 0.0615 -0.2516 -0.2062
H 0.1432 -0.2759 -0.0527
H 0.0535 0.1656 0.1007
H -0.0593 0.1876 -0.0318
H 0.1291 0.1615 -0.1941
H 0.1491 0.2986 -0.0848
H 0.2841 0.0426 -0.0617
H 0.3524 0.1878 -0.0875
H -0.3355 -0.1436 0.1383
H -0.2792 -0.0313 0.2631
H -0.3951 0.0248 0.1392

Double bonds: N2=C3, C7=O8

# C=CO[C@@H](/C=C\c1ccc([N+](=O)[O-])cc1)B(O)O

30
C=CO[C@@H](/C=C\c1ccc([N+](=O)[O-])cc1)B(O)O
C 0.2933 0.0275 -0.0704
C 0.1794 -0.0064 -0.1304
O 0.0955 -0.1085 -0.0979
C 0.1316 -0.1919 0.0121
C 0.1200 -0.1275 0.1474
C 0.0511 -0.0190 0.1846
C -0.0374 0.0655 0.1022
C -0.0205 0.2043 0.1039
C -0.1022 0.2871 0.0283
C -0.2028 0.2292 -0.0475
N -0.2897 0.3157 -0.1278
O -0.3769 0.2623 -0.1948
O -0.2696 0.4363 -0.1233
C -0.2243 0.0922 -0.0494
C -0.1411 0.0111 0.0261
B 0.0394 -0.3213 0.0022
O -0.0524 -0.3332 -0.0968
O 0.0545 -0.4184 0.0957
H 0.3322 -0.0230 0.0164
H 0.3489 0.1108 -0.1104
H 0.1408 0.0473 -0.2158
H 0.2361 -0.2231 -0.0004
H 0.1774 -0.1784 0.2238
H 0.0629 0.0134 0.2874
H 0.0587 0.2474 0.1634
H -0.0894 0.3942 0.0274
H -0.3049 0.0517 -0.1085
H -0.1573 -0.0958 0.0267
H -0.0476 -0.2572 -0.1557
H -0.0052 -0.4921 0.0814

Double bonds: C1=C2, C5=C6, N11=O12
Aromatic bonds: C7:C8, C7:C15, C8:C9, C9:C10, C10:C14, C14:C15

# CSC(=N)C[Si](C)(C)C

24
CSC(=N)C[Si](C)(C)C
C -0.1743 -0.1218 -0.3234
S -0.0965 0.0228 -0.2508
C -0.1396 0.0004 -0.0818
N -0.2116 -0.0991 -0.0471
C -0.0795 0.1039 0.0085
Si 0.0783 0.0435 0.0941
C 0.0363 -0.1035 0.2010
C 0.2054 -0.0041 -0.0335
C 0.1412 0.1841 0.1998
H -0.2810 -0.1201 -0.3040
H -0.1316 -0.2123 -0.2816
H -0.1550 -0.1167 -0.4303
H -0.2270 -0.0970 0.0537
H -0.0568 0.1951 -0.0471
H -0.1523 0.1301 0.0858
H 0.1248 -0.1387 0.2540
H -0.0393 -0.0784 0.2757
H -0.0017 -0.1863 0.1410
H 0.2971 -0.0384 0.0149
H 0.1687 -0.0843 -0.0975
H 0.2308 0.0802 -0.0978
H 0.0670 0.2141 0.2739
H 0.1651 0.2715 0.1391
H 0.2317 0.1549 0.2532

Double bond: C3=N4

# FC(F)(F)c1cc(C2CC2)no1

18
FC(F)(F)c1cc(C2CC2)no1
F -0.3750 0.0648 -0.1169
C -0.3274 -0.0545 -0.0812
F -0.3420 -0.1376 -0.1844
F -0.4028 -0.1008 0.0185
C -0.1842 -0.0417 -0.0409
C -0.1017 0.0648 -0.0341
C 0.0208 0.0078 0.0117
C 0.1482 0.0772 0.0361
C 0.2460 0.0191 0.1351
C 0.2766 0.0128 -0.0110
N 0.0090 -0.1215 0.0299
O -0.1222 -0.1541 -0.0039
H -0.1235 0.1673 -0.0577
H 0.1421 0.1848 0.0300
H 0.2157 -0.0724 0.1835
H 0.3015 0.0887 0.1960
H 0.3529 0.0780 -0.0504
H 0.2661 -0.0828 -0.0599

Aromatic bonds: C5:C6, C5:O12, C6:C7, C7:N11, N11:O12

# C[S@@](=O)[C@@H](O)[C@@H](O)CS

19
C[S@@](=O)[C@@H](O)[C@@H](O)CS
C -0.2145 0.0987 0.0568
S -0.1356 -0.0106 0.1750
O -0.2271 -0.1286 0.1877
C -0.0065 -0.0831 0.0635
O -0.0711 -0.1737 -0.0196
C 0.0685 0.0185 -0.0196
O 0.1099 0.1202 0.0690
C 0.1863 -0.0475 -0.0897
S 0.2879 0.0727 -0.1798
H -0.2354 0.0434 -0.0345
H -0.3074 0.1304 0.1036
H -0.1499 0.1844 0.0389
H 0.0618 -0.1322 0.1338
H -0.1451 -0.2087 0.0341
H 0.0003 0.0578 -0.0958
H 0.1759 0.1731 0.0223
H 0.1517 -0.1259 -0.1565
H 0.2532 -0.0913 -0.0157
H 0.1971 0.1022 -0.2736

Double bond: S2=O3

# CS(=O)(=O)CC(=O)NCC#N

19
CS(=O)(=O)CC(=O)NCC#N
C 0.0987 -0.1528 0.1165
S -0.0686 -0.1084 0.1498
O -0.1329 -0.2160 0.2186
O -0.0698 0.0238 0.2069
C -0.1427 -0.0957 -0.0119
C -0.0686 -0.0018 -0.1052
O -0.0241 -0.0399 -0.2116
N -0.0565 0.1267 -0.0610
C 0.0359 0.2137 -0.1300
C 0.1754 0.1807 -0.0958
N 0.2821 0.1499 -0.0634
H 0.1456 -0.1644 0.2140
H 0.1001 -0.2468 0.0623
H 0.1476 -0.0735 0.0605
H -0.2441 -0.0610 0.0087
H -0.1455 -0.1948 -0.0564
H -0.0709 0.1416 0.0381
H 0.0158 0.3170 -0.1029
H 0.0225 0.2018 -0.2372

Double bonds: S2=O3, S2=O4, C6=O7
Triple bond: C10#N11

# N#Cc1ccc(OO)cc1

15
N#Cc1ccc(OO)cc1
N -0.2590 -0.2374 -0.2296
C -0.1853 -0.1711 -0.1697
C -0.0941 -0.0889 -0.0957
C 0.0308 -0.0566 -0.1497
C 0.1186 0.0227 -0.0784
C 0.0814 0.0696 0.0476
O 0.1767 0.1466 0.1085
O 0.1290 0.1936 0.2361
C -0.0423 0.0392 0.1026
C -0.1298 -0.0405 0.0299
H 0.0582 -0.0939 -0.2472
H 0.2154 0.0491 -0.1184
H 0.1966 0.1553 0.2934
H -0.0697 0.0775 0.1994
H -0.2267 -0.0652 0.0710

Triple bond: N1#C2
Aromatic bonds: C3:C4, C3:C10, C4:C5, C5:C6, C6:C9, C9:C10